**Electron affinities of radicals, calculated (isolated molecules, 298.15 K, machine-learned potential, ±3 kJ/mol)**

radical,anion,electron affinity (kJ/mol)
CC(C[NH])CCl,CC(C[NH-])CCl,106
COC1=CC=C(OC)[N]1,COc1ccc(OC)[n-]1,142
N[C](Cc1ccccc1)C(=O)NCC=O,N[C-](Cc1ccccc1)C(=O)NCC=O,143
NC(Cc1ccccc1)C(=O)N[CH]C=O,NC(Cc1ccccc1)C(=O)N[CH-]C=O,195
CCC(O)([S])C(c1ncnc(C(N)=O)c1F)S(N)(=O)=O,CCC(O)([S-])C(c1ncnc(C(N)=O)c1F)S(N)(=O)=O,306
CCC(O)(S)[C](c1ncnc(C(N)=O)c1F)S(N)(=O)=O,CCC(O)(S)[C-](c1ncnc(C(N)=O)c1F)S(N)(=O)=O,316
CC(=O)[N]c1ncccc1NS(=O)(=O)c1n[nH]cc1[N+](=O)[O-],CC(=O)[N-]c1ncccc1NS(=O)(=O)c1n[nH]cc1[N+](=O)[O-],320
NC(Cc1ccccc1)C(=O)[N]CC=O,NC(Cc1ccccc1)C(=O)[N-]CC=O,328
CC(=O)Nc1ncccc1[N]S(=O)(=O)c1n[nH]cc1[N+](=O)[O-],CC(=O)Nc1ncccc1[N-]S(=O)(=O)c1n[nH]cc1[N+](=O)[O-],356
CCC([O])(S)C(c1ncnc(C(N)=O)c1F)S(N)(=O)=O,CCC([O-])(S)C(c1ncnc(C(N)=O)c1F)S(N)(=O)=O,357
CCC(O)(S)C(c1ncnc(C([NH])=O)c1F)S(N)(=O)=O,CCC(O)(S)C(c1ncnc(C([NH-])=O)c1F)S(N)(=O)=O,367
CCC(O)(S)C(c1ncnc(C(N)=O)c1F)S([NH])(=O)=O,CCC(O)(S)C(c1ncnc(C(N)=O)c1F)S([NH-])(=O)=O,379
[C]#CCCC(C)P(=O)(O)O,[C-]#CCCC(C)P(=O)(O)O,402
C#CCCC(C)P([O])(=O)O,C#CCCC(C)P(=O)([O-])O,420